Geometry and vibrations (computed, gas phase, Å, at the energy minimum)

C[C@@]12NCC[C@@H]1[C@@H]1S[C@H](C=O)C[C@@H]1N2, C10H16N2OS:

30
C10H16N2OS
H -1.163 3.198 -1.144
H -0.460 1.272 2.504
S -1.994 1.028 -0.708
H 0.448 -2.545 -1.863
H -2.281 0.197 1.495
N 0.957 0.433 1.208
C -0.746 -1.131 0.706
C -0.116 -1.649 -1.588
H -1.144 3.121 1.225
C 1.695 -1.879 0.919
H 1.507 -2.815 0.390
C 0.726 -0.796 0.470
C -0.710 2.304 -0.705
C -0.361 2.523 0.760
H 0.216 1.512 -2.557
C 0.476 1.984 -1.596
H -0.873 -1.663 1.650
H 1.676 -0.630 -1.362
C -1.154 -1.982 -0.496
H 2.720 -1.569 0.711
H -2.168 -1.758 -0.824
H -1.116 -3.040 -0.242
H 1.605 -2.051 1.990
H 1.640 1.018 0.745
N 0.733 -0.612 -0.991
C -1.411 0.248 0.844
H 0.586 3.053 0.861
C -0.306 1.155 1.429
H -0.590 -1.258 -2.488
O 1.606 2.330 -1.341

Harmonic vibrations (cm^-1): 79, 92, 112, 170, 204, 217, 226, 249, 277, 322, 355, 362, 403, 415, 486, 515, 595, 610, 631, 675, 687, 744, 750, 791, 811, 816, 861, 894, 930, 941, 945, 948, 972, 995, 1013, 1028, 1067, 1078, 1093, 1117, 1128, 1154, 1181, 1196, 1223, 1227, 1241, 1256, 1264, 1278, 1284, 1307, 1327, 1333, 1344, 1356, 1371, 1373, 1403, 1408, 1440, 1465, 1483, 1494, 1499, 1510, 1529, 1757, 2967, 3007, 3028, 3029, 3039, 3062, 3062, 3073, 3074, 3095, 3101, 3111, 3116, 3125, 3512, 3540
Zero-point energy: 677.4 kJ/mol
Entropy at 298.15 K (vibrations below 60 cm^-1 counted as 60): 449.9 J/(mol K)
Rotational constants (GHz): 0.929, 0.654, 0.596

C[C@@]12NCC[C@@H]1[C@H]1S[C@@H](C=O)C[C@@H]1N2, C10H16N2OS:

30
C10H16N2OS
C -1.420 -2.117 -0.351
H 3.014 1.285 0.124
C 0.204 1.187 -0.033
H 3.267 -0.332 0.782
H -1.530 0.249 0.789
H 0.507 0.493 2.658
H 0.103 3.365 0.246
S -2.174 0.275 -1.506
C 2.599 0.278 0.173
H -1.082 -3.122 -0.598
C -0.299 -1.105 -0.277
H -2.417 -1.590 -3.695
H 0.613 1.409 -1.019
H 1.992 2.782 1.618
C -0.002 2.445 0.819
H -3.359 -1.844 -1.359
H 2.561 -0.124 -0.840
C 1.213 0.294 0.796
N 0.609 -1.051 0.860
H 1.324 -1.766 0.814
C -2.308 -1.584 -1.484
H -1.002 2.439 1.255
C -1.857 -2.035 -2.854
N 1.280 0.887 2.133
H 0.241 -1.130 -1.235
C -0.976 0.239 -0.154
O -0.946 -2.801 -3.052
C 1.055 2.319 1.932
H -1.967 -2.136 0.591
H 0.757 2.790 2.866

Harmonic vibrations (cm^-1): 45, 59, 109, 117, 199, 211, 233, 273, 286, 306, 335, 346, 413, 444, 480, 499, 521, 571, 614, 637, 679, 706, 789, 816, 842, 864, 883, 897, 929, 940, 944, 965, 972, 989, 1042, 1053, 1062, 1100, 1114, 1135, 1151, 1154, 1164, 1180, 1199, 1208, 1222, 1235, 1270, 1293, 1302, 1306, 1331, 1338, 1357, 1364, 1387, 1404, 1416, 1425, 1431, 1458, 1487, 1491, 1498, 1502, 1517, 1772, 2945, 2964, 3031, 3036, 3048, 3051, 3065, 3071, 3079, 3106, 3110, 3118, 3120, 3126, 3508, 3532
Zero-point energy: 677.1 kJ/mol
Entropy at 298.15 K (vibrations below 60 cm^-1 counted as 60): 462.3 J/(mol K)
Rotational constants (GHz): 1.284, 0.417, 0.364

N#C/C=C(/c1ccncc1)C1CC1, C11H10N2:

23
C11H10N2
H 2.390 0.473 -1.121
C 0.942 1.868 0.659
C -1.125 -1.938 0.612
C -0.100 -2.768 -0.105
C -1.305 1.322 0.100
N 2.587 -2.496 -2.299
C 0.485 -0.282 -0.569
C -0.480 -1.416 -0.642
H -1.096 -1.418 -1.533
C 0.461 3.041 1.221
H -0.830 -1.479 1.543
C 2.180 -1.552 -1.764
C 0.046 0.977 0.067
N -0.830 3.386 1.237
H -2.161 -2.238 0.559
H -2.728 2.811 0.702
C 1.712 -0.369 -1.117
H 0.873 -2.863 0.351
H -2.053 0.667 -0.323
C -1.684 2.526 0.680
H 1.999 1.645 0.711
H 1.144 3.738 1.689
H -0.427 -3.634 -0.659

Harmonic vibrations (cm^-1): 44, 59, 86, 106, 132, 203, 238, 262, 335, 385, 422, 436, 474, 529, 626, 659, 676, 742, 753, 800, 824, 830, 870, 883, 901, 963, 980, 985, 1005, 1009, 1056, 1067, 1090, 1092, 1111, 1126, 1132, 1202, 1226, 1244, 1250, 1287, 1323, 1359, 1423, 1445, 1475, 1516, 1531, 1596, 1641, 1655, 2270, 3145, 3148, 3158, 3176, 3179, 3197, 3202, 3210, 3235, 3252
Zero-point energy: 479.9 kJ/mol
Entropy at 298.15 K (vibrations below 60 cm^-1 counted as 60): 444.4 J/(mol K)
Rotational constants (GHz): 1.622, 0.510, 0.416

N#C/C=C(\c1ccncc1)C1CC1, C11H10N2:

23
C11H10N2
H -0.155 1.870 -2.262
C 0.137 1.016 -1.668
H -1.173 -3.264 1.468
H 2.174 1.102 -2.536
C 1.555 0.528 -1.865
C -0.173 -0.162 0.572
N -2.527 1.934 2.353
H -1.607 2.743 -0.617
C -1.363 1.922 0.043
N 0.447 -2.298 2.283
C -0.938 -1.325 0.577
C -0.590 -2.353 1.445
H 1.524 0.795 1.495
H 0.255 -0.226 -3.500
C 0.907 -0.092 1.448
H 0.171 -1.190 -1.954
H 2.000 -1.141 2.969
C 0.420 -0.257 -2.435
H 2.062 0.116 -1.006
H -1.796 -1.424 -0.073
C -0.499 0.964 -0.337
C 1.170 -1.177 2.276
C -2.000 1.917 1.321

Harmonic vibrations (cm^-1): 17, 62, 67, 122, 130, 181, 228, 299, 306, 378, 388, 460, 512, 528, 637, 650, 689, 740, 772, 789, 828, 839, 840, 888, 894, 922, 981, 1004, 1007, 1019, 1030, 1061, 1089, 1092, 1102, 1130, 1164, 1208, 1220, 1241, 1246, 1249, 1353, 1398, 1404, 1439, 1472, 1510, 1530, 1596, 1640, 1671, 2273, 3153, 3156, 3174, 3176, 3178, 3192, 3198, 3200, 3242, 3253
Zero-point energy: 479.8 kJ/mol
Entropy at 298.15 K (vibrations below 60 cm^-1 counted as 60): 445.4 J/(mol K)
Rotational constants (GHz): 0.920, 0.805, 0.520

COC(=O)COC(=O)OCOC(F)(F)F, C6H7F3O6:

22
C6H7F3O6
H 1.251 2.924 0.580
C -2.998 -2.304 0.567
O -2.314 -1.766 -0.463
C -0.836 0.806 -0.560
O -0.326 1.715 0.269
F -2.992 -1.532 1.650
O 1.604 -0.100 0.921
H -2.476 -0.408 -1.919
H -3.792 -0.338 -0.687
H 4.165 0.029 1.445
O -2.076 0.522 -0.129
C -2.733 -0.480 -0.870
O -0.303 0.352 -1.531
C 1.023 2.045 -0.016
C 1.947 0.912 0.379
H 5.123 0.605 0.051
F -2.445 -3.461 0.862
H 3.932 -0.711 -0.149
C 4.167 0.211 0.374
O 3.203 1.221 0.042
F -4.282 -2.515 0.252
H 1.160 2.272 -1.070

Harmonic vibrations (cm^-1): 19, 27, 40, 45, 66, 107, 123, 144, 161, 193, 237, 286, 310, 352, 368, 425, 451, 520, 579, 601, 613, 661, 679, 709, 727, 804, 865, 914, 931, 1018, 1059, 1062, 1106, 1160, 1187, 1196, 1212, 1219, 1246, 1269, 1299, 1316, 1344, 1371, 1421, 1462, 1476, 1482, 1498, 1509, 1519, 1821, 1835, 3070, 3097, 3123, 3155, 3160, 3188, 3200
Zero-point energy: 395.0 kJ/mol
Entropy at 298.15 K (vibrations below 60 cm^-1 counted as 60): 519.3 J/(mol K)
Rotational constants (GHz): 1.203, 0.268, 0.241

NC(=O)[C@]12CCC[C@H]1CCC2, C9H15NO:

26
C9H15NO
H 2.045 -0.048 -1.167
H 2.841 0.811 0.896
C 0.388 0.209 0.263
H 1.043 -2.457 -1.732
C -0.567 -1.990 -0.302
C -0.898 -0.668 0.401
H -2.112 -0.157 -1.321
H -1.130 -0.807 1.454
O 0.181 0.819 2.586
C -1.560 1.586 -0.188
H -2.989 -0.039 0.201
H 2.014 -1.233 0.146
C 0.499 -1.605 -1.327
C -2.023 0.136 -0.271
C -0.076 1.467 -0.517
H -2.093 2.252 -0.865
H 0.050 1.282 -1.587
C 0.901 0.677 1.614
H -1.681 1.958 0.830
H 0.039 -1.078 -2.166
N 2.221 1.013 1.656
C 1.389 -0.650 -0.535
H -1.447 -2.453 -0.746
H 0.507 2.351 -0.262
H -0.141 -2.701 0.409
H 2.599 1.327 2.530

Harmonic vibrations (cm^-1): 42, 96, 142, 186, 195, 221, 306, 333, 350, 426, 470, 536, 554, 578, 593, 637, 732, 779, 831, 857, 879, 904, 931, 938, 951, 972, 986, 1007, 1036, 1070, 1081, 1084, 1125, 1164, 1170, 1209, 1215, 1237, 1266, 1276, 1293, 1319, 1331, 1334, 1347, 1356, 1358, 1376, 1392, 1491, 1493, 1494, 1498, 1510, 1516, 1624, 1747, 3020, 3025, 3028, 3039, 3042, 3054, 3076, 3092, 3092, 3094, 3104, 3108, 3113, 3612, 3752
Zero-point energy: 610.6 kJ/mol
Entropy at 298.15 K (vibrations below 60 cm^-1 counted as 60): 412.1 J/(mol K)
Rotational constants (GHz): 1.508, 1.119, 0.878